# Conformers, calculated (isolated molecules, atoms numbered as in the SMILES, hydrogens last, from a machine-learned potential, ±0.1 kcal/mol)

## CN(C)[C@@H]1CCC[C@@](CCC(N)=O)(OCCF)[C@@]1(S)/C=N\O

conformer: shape, energy above the lowest (kcal/mol)
1: C1-N2-C4-C5 20°; C7-C8-C9-C10 176°; C8-C9-C10-C11 -162°; C9-C10-C11-N12 -131°; C10-C11-N12-H40 -177°; N2 on C4 equatorial; C9 on C8 equatorial; O14 on C8 axial; S19 on C18 axial; C20 on C18 equatorial; hydrogen bond O22-H···N2 1.74 Å, 0.00
2: C1-N2-C4-C5 36°; C7-C8-C9-C10 177°; C8-C9-C10-C11 -69°; C9-C10-C11-N12 129°; C10-C11-N12-H40 -27°; N2 on C4 equatorial; C9 on C8 equatorial; O14 on C8 axial; S19 on C18 axial; C20 on C18 equatorial, 2.85
3: C1-N2-C4-C5 -81°; C7-C8-C9-C10 49°; C8-C9-C10-C11 53°; C9-C10-C11-N12 78°; C10-C11-N12-H40 -21°; N2 on C4 equatorial; C9 on C8 equatorial; O14 on C8 axial; S19 on C18 axial; C20 on C18 equatorial, 9.39

## CN(C)[C@@H]1CCC[C@@](CCC(N)=O)(OCCF)[C@]1(S)/C=N\O

1: C1-N2-C4-C5 54°; C7-C8-C9-C10 173°; C8-C9-C10-C11 -67°; C9-C10-C11-N12 125°; C10-C11-N12-H40 -28°; N2 on C4 equatorial; C9 on C8 equatorial; O14 on C8 axial; S19 on C18 equatorial; C20 on C18 axial, 0.00
2: C1-N2-C4-C5 -87°; C7-C8-C9-C10 59°; C8-C9-C10-C11 142°; C9-C10-C11-N12 150°; C10-C11-N12-H40 6°; N2 on C4 equatorial; C9 on C8 equatorial; O14 on C8 axial; S19 on C18 equatorial; C20 on C18 axial, 0.59
3: C1-N2-C4-C5 -83°; C7-C8-C9-C10 171°; C8-C9-C10-C11 -66°; C9-C10-C11-N12 131°; C10-C11-N12-H40 -176°; N2 on C4 equatorial; C9 on C8 equatorial; O14 on C8 axial; S19 on C18 equatorial; C20 on C18 axial, 4.32
4: C1-N2-C4-C5 -86°; C7-C8-C9-C10 -38°; C8-C9-C10-C11 173°; C9-C10-C11-N12 138°; C10-C11-N12-H40 -5°; N2 on C4 equatorial; C9 on C8 equatorial; O14 on C8 axial; S19 on C18 equatorial; C20 on C18 axial, 6.69
5: C1-N2-C4-C5 -103°; C7-C8-C9-C10 64°; C8-C9-C10-C11 -177°; C9-C10-C11-N12 -108°; C10-C11-N12-H40 172°; N2 on C4 equatorial; C9 on C8 equatorial; O14 on C8 axial; S19 on C18 equatorial; C20 on C18 axial, 8.51

## CN(C)[C@@H]1CCC[C@](CCC(N)=O)(OCCF)[C@@]1(S)/C=N/O

1: C1-N2-C4-C5 18°; C7-C8-C9-C10 -47°; C8-C9-C10-C11 83°; C9-C10-C11-N12 23°; C10-C11-N12-H40 -25°; N2 on C4 axial; C9 on C8 equatorial; O14 on C8 axial; S19 on C18 equatorial; C20 on C18 axial, 0.00
2: C1-N2-C4-C5 29°; C7-C8-C9-C10 -145°; C8-C9-C10-C11 -166°; C9-C10-C11-N12 113°; C10-C11-N12-H40 -173°; N2 on C4 equatorial; C9 on C8 axial; O14 on C8 equatorial; S19 on C18 axial; C20 on C18 equatorial, 0.28
3: C1-N2-C4-C5 76°; C7-C8-C9-C10 -177°; C8-C9-C10-C11 69°; C9-C10-C11-N12 -133°; C10-C11-N12-H40 22°; N2 on C4 axial; C9 on C8 equatorial; O14 on C8 axial; S19 on C18 equatorial; C20 on C18 axial, 0.75
4: C1-N2-C4-C5 -94°; C7-C8-C9-C10 36°; C8-C9-C10-C11 162°; C9-C10-C11-N12 -115°; C10-C11-N12-H40 -4°; N2 on C4 axial; C9 on C8 equatorial; O14 on C8 axial; S19 on C18 equatorial; C20 on C18 axial, 2.70
5: C1-N2-C4-C5 24°; C7-C8-C9-C10 -34°; C8-C9-C10-C11 179°; C9-C10-C11-N12 5°; C10-C11-N12-H40 -4°; N2 on C4 axial; C9 on C8 equatorial; O14 on C8 axial; S19 on C18 equatorial; C20 on C18 axial, 3.19

## O=C(OCCCO)c1sccc1O

1: O1-C2-O3-C4 2°; C2-O3-C4-C5 -96°; O3-C4-C5-C6 66°; C4-C5-C6-O7 59°; C5-C6-O7-H20 -79°; hydrogen bond O7-H···O1 2.00 Å; hydrogen bond O13-H···O1 1.86 Å, 0.00
2: O1-C2-O3-C4 2°; C2-O3-C4-C5 82°; O3-C4-C5-C6 61°; C4-C5-C6-O7 62°; C5-C6-O7-H20 -176°; hydrogen bond O13-H···O1 1.85 Å, 2.38
3: O1-C2-O3-C4 0°; C2-O3-C4-C5 -179°; O3-C4-C5-C6 66°; C4-C5-C6-O7 61°; C5-C6-O7-H20 70°; hydrogen bond O13-H···O1 1.85 Å, 3.13
4: O1-C2-O3-C4 0°; C2-O3-C4-C5 179°; O3-C4-C5-C6 -178°; C4-C5-C6-O7 -62°; C5-C6-O7-H20 -179°; hydrogen bond O13-H···O1 1.85 Å, 3.33
5: O1-C2-O3-C4 1°; C2-O3-C4-C5 84°; O3-C4-C5-C6 175°; C4-C5-C6-O7 -60°; C5-C6-O7-H20 -69°; hydrogen bond O13-H···O1 1.85 Å, 3.35